Bond dissociation enthalpies (computed, isolated molecules, 298.15 K, some bonds left out, ±1.9 kJ/mol)

**Oc1ccc(F)nc1**

bond  radicals formed                        bond dissociation enthalpy (kJ/mol)
C-F   Oc1cc[c]nc1 + fluorine atom ([F])      528
C-H   Oc1c[c]c(F)nc1 + hydrogen atom ([H])   480
C-H   Oc1[c]cc(F)nc1 + hydrogen atom ([H])   477
C-O   hydroxyl radical ([OH]) + Fc1cc[c]cn1  466
C-H   Oc1[c]nc(F)cc1 + hydrogen atom ([H])   452
O-H   [O]c1ccc(F)nc1 + hydrogen atom ([H])   366

**ON=Cc1ncco1**

bond  radicals formed                         bond dissociation enthalpy (kJ/mol)
C-H   ON=Cc1nc[c]o1 + hydrogen atom ([H])     509
C-H   ON=Cc1n[c]co1 + hydrogen atom ([H])     500
C-C   [CH]=NO + [c]1ncco1                     495
O-H   [O]N=Cc1ncco1 + hydrogen atom ([H])     352
N-O   hydroxyl radical ([OH]) + [N]=Cc1ncco1  268